Calculated positions (Å) and forces (eV/Å, ±0.009), distorted molecules. Atoms in the order of the SMILES, hydrogens last

N#CC/C=C\[C@@H]1C[C@@H]1c1ccc(Cl)cc1

Energy above the relaxed shape: 0.678 eV

27
positions, forces
N -0.421 2.570 -2.308 0.946 8.730 4.197
C -0.515 1.596 -2.784 -1.229 -9.210 -4.230
C -0.687 0.244 -3.354 -1.419 0.325 -1.270
C -0.984 -0.826 -2.351 0.205 -0.110 0.915
C -0.140 -1.150 -1.360 0.469 0.845 -0.352
C 1.190 -0.511 -1.164 -0.108 -0.418 -0.956
C 2.201 -1.140 -0.211 0.790 -0.590 -0.871
C 1.541 0.111 0.158 0.854 2.405 -0.055
C 0.524 0.248 1.226 0.234 -1.691 0.651
C 0.486 -0.645 2.321 1.443 0.595 -0.603
C -0.450 -0.475 3.324 1.238 -2.469 0.465
C -1.423 0.457 3.177 -1.141 0.873 0.974
Cl -2.601 0.599 4.444 -0.173 0.058 0.029
C -1.454 1.332 2.122 0.226 0.312 -0.971
C -0.468 1.183 1.136 -0.969 1.699 -0.653
H -1.536 0.244 -4.108 0.959 0.382 0.904
H 0.181 0.023 -3.944 0.612 -0.161 -0.216
H -1.969 -1.274 -2.384 0.123 -0.037 -0.052
H -0.438 -1.836 -0.603 -0.297 -0.571 0.366
H 1.590 -0.022 -2.063 -0.073 -0.149 0.582
H 3.263 -1.201 -0.516 -0.827 0.353 0.308
H 1.855 -2.023 0.271 -0.209 -0.586 0.295
H 2.174 1.031 0.024 -0.717 -0.937 0.221
H 1.336 -1.350 2.402 -0.876 0.276 0.159
H -0.406 -1.195 4.165 -0.326 0.842 -0.459
H -2.212 2.112 2.032 0.241 -0.383 0.105
H -0.487 1.866 0.269 0.026 -0.385 0.516

Bond to hydrogen, length, relaxed length, force on H away from its neighbour:
C3–H16 1.135 1.087 -1.317
C3–H17 1.073 1.091 0.647
C4–H18 1.083 1.081 -0.095
C5–H19 1.064 1.084 0.712
C6–H20 1.099 1.081 -0.569
C7–H21 1.107 1.079 -0.898
C7–H22 1.064 1.081 0.688
C8–H23 1.125 1.082 -1.196
C10–H24 1.107 1.082 -0.837
C11–H25 1.108 1.079 -0.909
C14–H26 1.091 1.080 -0.450
C15–H27 1.104 1.083 -0.644

CC[C@@H](F)C=O

Energy above the relaxed shape: 0.813 eV

13
positions, forces
C -0.064 0.323 -1.675 -1.958 0.421 -3.837
C -0.605 -0.088 -0.350 3.044 6.684 0.928
C 0.562 -0.048 0.660 0.173 -1.437 -0.827
F 1.218 1.158 0.764 -0.488 0.384 -0.056
C 0.021 -0.465 2.004 1.496 -1.810 -0.556
O -0.385 -1.604 2.160 -0.255 1.122 0.193
H 0.652 -0.384 -2.130 -0.207 0.210 0.437
H -0.973 0.366 -2.458 1.877 -0.223 1.548
H 0.357 1.350 -1.779 -0.183 -0.823 0.724
H -1.317 0.699 -0.018 0.092 -0.631 -0.137
H -1.005 -0.973 -0.278 -2.194 -4.786 0.041
H 1.350 -0.763 0.260 -0.919 0.463 0.875
H 0.243 0.228 2.805 -0.479 0.429 0.668

Bond to hydrogen, length, relaxed length, force on H away from its neighbour:
C1–H7 1.104 1.090 -0.449
C1–H8 1.201 1.088 -2.439
C1–H9 1.115 1.088 -0.895
C2–H10 1.112 1.091 -0.546
C2–H11 0.974 1.090 5.253
C3–H12 1.137 1.092 -1.236
C5–H13 1.082 1.104 0.671